Calculated forces (hartree/bohr, ±0.00018) and positions (bohr), distorted molecules. Atoms in the order of the SMILES, hydrogens last

C=C[C@@H](C#N)O/C=C\CC(C)=O

Energy above the relaxed shape: 0.3335 hartree

atom Fx Fy Fz x y z
C1 -0.0790 -0.1826 0.0932 0.176 -3.584 -4.271
C2 0.0273 0.0800 -0.0620 -1.851 -3.304 -2.708
C3 -0.0522 -0.1425 0.1111 -2.871 -0.558 -2.487
C4 0.1797 -0.0168 0.0330 -5.516 -0.152 -2.628
N5 -0.1868 0.0291 -0.0623 -7.390 0.176 -3.405
O6 0.0301 -0.2673 -0.1462 -2.602 -0.548 0.799
C7 -0.2847 0.1518 -0.0843 -2.777 1.430 1.654
C8 0.1927 0.1991 0.1942 -1.419 2.574 2.963
C9 -0.0225 0.0240 0.0545 1.204 1.666 3.359
C10 0.1412 -0.1492 0.4157 2.838 1.969 1.133
C11 0.0461 0.0405 -0.0667 5.412 0.709 1.826
O12 -0.1331 0.0799 -0.4513 2.313 2.152 -0.750
H13 0.0056 0.0716 -0.0015 0.574 -5.864 -4.551
H14 0.0555 0.1003 -0.0775 0.639 -2.158 -5.242
H15 -0.0266 -0.0435 0.0287 -2.908 -4.697 -1.944
H16 0.0781 0.0957 -0.0355 -1.432 0.494 -2.790
H17 0.0465 -0.0263 0.0183 -4.906 2.607 1.055
H18 -0.0082 -0.0239 -0.0165 -1.769 4.471 3.851
H19 -0.0157 -0.0101 0.0025 2.272 2.753 4.811
H20 0.0274 0.0012 -0.0108 0.854 -0.266 4.067
H21 -0.0156 -0.0229 0.0227 5.565 -1.051 2.711
H22 0.0117 0.0013 0.0095 6.486 2.117 2.826
H23 -0.0176 0.0105 0.0314 6.474 0.374 -0.082

CC(=O)NCC[C@@H](Br)C#N

Energy above the relaxed shape: 0.0148 hartree

atom Fx Fy Fz x y z
C1 0.0073 -0.0205 -0.0094 -3.176 -3.983 0.196
C2 0.0075 0.0280 -0.0491 -2.431 -1.405 -0.557
O3 -0.0058 -0.0205 0.0256 -2.304 -0.627 -2.789
N4 0.0023 -0.0185 0.0721 -1.758 0.178 1.287
C5 -0.0116 0.0257 -0.0196 -0.851 2.681 0.938
C6 0.0030 -0.0206 0.0074 2.009 2.962 0.648
C7 -0.0015 0.0412 0.0161 3.083 1.273 -1.535
Br8 0.0024 0.0017 -0.0026 6.485 2.435 -2.339
C9 0.0035 -0.1205 0.0301 3.287 -1.300 -0.847
N10 -0.0043 0.0925 -0.0237 3.409 -3.501 -0.254
H11 -0.0053 0.0071 0.0024 -1.507 -5.225 -0.005
H12 -0.0033 0.0008 0.0017 -4.557 -4.692 -1.143
H13 -0.0028 0.0009 0.0038 -3.855 -4.122 2.115
H14 -0.0020 0.0106 -0.0343 -1.701 -0.528 3.146
H15 0.0038 -0.0094 -0.0080 -1.494 3.909 2.512
H16 0.0095 -0.0036 0.0143 -1.801 3.381 -0.821
H17 0.0058 0.0028 -0.0048 2.364 4.942 0.296
H18 -0.0045 0.0037 -0.0119 2.978 2.431 2.438
H19 -0.0039 -0.0011 -0.0099 1.940 1.504 -3.191

CC(=O)N/C=C\C=C/CC#N

Energy above the relaxed shape: 0.0100 hartree

atom Fx Fy Fz x y z
C1 -0.0050 -0.0028 -0.0405 1.064 4.253 3.501
C2 0.0283 0.0294 -0.0233 -0.419 1.819 3.788
O3 -0.0335 -0.0061 0.0385 -1.984 1.511 5.358
N4 -0.0323 -0.0446 0.0067 0.079 0.065 2.003
C5 -0.0042 0.0278 0.0330 -1.143 -2.313 1.988
C6 0.0117 -0.0174 -0.0301 -0.746 -4.111 0.316
C7 -0.0213 -0.0018 0.0224 0.927 -3.953 -1.958
C8 0.0268 0.0023 -0.0209 0.777 -2.214 -3.760
C9 -0.0180 0.0084 0.0082 -1.060 -0.097 -3.890
C10 0.0016 -0.0075 -0.0089 0.088 2.404 -3.429
N11 -0.0014 0.0001 0.0022 1.135 4.300 -3.133
H12 0.0081 0.0090 0.0256 1.487 4.987 5.288
H13 -0.0104 0.0012 0.0103 2.781 4.029 2.313
H14 0.0067 -0.0109 0.0064 -0.150 5.658 2.509
H15 0.0301 0.0103 -0.0252 1.366 0.328 0.736
H16 0.0097 0.0044 -0.0125 -2.404 -2.606 3.624
H17 -0.0005 -0.0004 -0.0001 -1.652 -5.911 0.647
H18 0.0086 -0.0063 -0.0013 2.214 -5.488 -2.202
H19 -0.0138 0.0011 0.0125 2.172 -2.320 -5.334
H20 0.0032 0.0051 -0.0002 -1.995 -0.122 -5.730
H21 0.0056 -0.0015 -0.0027 -2.579 -0.326 -2.487

CC(=O)[C@@H]1O[C@H]1F

Energy above the relaxed shape: 0.0933 hartree

atom Fx Fy Fz x y z
C1 -0.0239 -0.0231 0.0163 -2.238 -1.987 -0.056
C2 0.1419 -0.1119 -0.2034 -1.841 0.639 1.109
O3 -0.1109 0.1037 0.1509 -3.088 1.470 2.548
C4 0.0008 -0.2311 0.0567 0.620 1.956 -0.423
O5 0.0051 -0.0075 -0.0079 1.902 0.777 -2.384
C6 -0.0092 -0.0033 -0.0174 3.164 0.646 -0.038
F7 -0.0182 -0.0037 0.0019 5.370 1.998 0.026
H8 0.0159 0.0074 -0.0179 -0.813 -3.361 0.508
H9 0.0217 0.0051 0.0005 -2.880 -2.014 -2.028
H10 -0.0129 0.0117 0.0112 -3.798 -2.993 0.819
H11 0.0004 0.2284 0.0135 0.550 3.626 -0.174
H12 -0.0107 0.0242 -0.0044 3.541 -1.317 0.672

CN(/C=C\F)COc1ccccc1

Energy above the relaxed shape: 0.0189 hartree

atom Fx Fy Fz x y z
C1 -0.0001 -0.0004 0.0003 -0.700 -3.992 3.804
N2 0.0013 0.0046 0.0038 -2.160 -3.314 1.569
C3 -0.0008 0.0010 -0.0016 -2.290 -5.026 -0.422
C4 0.0003 0.0001 0.0010 -1.879 -7.509 -0.462
F5 0.0000 0.0001 -0.0003 -1.152 -8.871 1.572
C6 -0.0076 0.0353 0.0491 -1.961 -0.746 0.832
O7 -0.0067 -0.0008 0.0049 0.541 -0.238 -0.057
C8 0.0008 0.0021 -0.0007 1.079 2.184 -0.734
C9 -0.0010 0.0001 0.0000 -0.665 4.155 -0.703
C10 0.0004 -0.0003 -0.0001 0.101 6.568 -1.441
C11 -0.0004 0.0005 0.0000 2.563 7.025 -2.204
C12 0.0005 -0.0001 -0.0001 4.292 5.037 -2.230
C13 -0.0002 -0.0008 0.0004 3.564 2.634 -1.501
H14 0.0001 -0.0002 -0.0002 -1.471 -5.690 4.653
H15 -0.0001 0.0000 -0.0003 -0.847 -2.448 5.153
H16 0.0000 -0.0001 -0.0001 1.291 -4.303 3.363
H17 0.0000 -0.0003 0.0005 -2.885 -4.226 -2.207
H18 0.0000 -0.0002 -0.0004 -2.127 -8.637 -2.135
H19 0.0137 -0.0435 -0.0586 -2.434 0.704 2.782
H20 -0.0004 0.0028 0.0028 -3.316 -0.352 -0.673
H21 0.0006 0.0000 -0.0001 -2.597 3.855 -0.124
H22 -0.0001 0.0000 0.0000 -1.261 8.091 -1.413
H23 0.0001 -0.0002 0.0001 3.134 8.900 -2.775
H24 -0.0002 0.0000 0.0000 6.221 5.365 -2.820
H25 0.0000 0.0002 -0.0001 4.880 1.072 -1.504

C#C[C@@H]1N[C@H]1[C@H]1CO1

Energy above the relaxed shape: 0.1998 hartree

atom Fx Fy Fz x y z
C1 0.0333 0.0988 0.1033 2.015 4.269 4.620
C2 -0.0327 -0.0032 -0.0328 0.819 3.256 3.012
C3 0.0314 -0.0384 0.0504 -0.350 2.170 0.836
N4 0.1328 -0.0406 0.2755 -2.339 -0.053 1.289
C5 0.0322 0.0149 -0.0984 0.239 -0.667 0.850
C6 -0.0965 0.0429 0.1462 0.901 -1.716 -2.039
C7 0.0441 -0.0473 -0.1589 -0.952 -3.450 -2.632
O8 -0.0492 0.0000 -0.0060 -0.804 -0.823 -3.739
H9 -0.0094 -0.0742 -0.0644 2.402 6.044 6.318
H10 -0.0059 -0.0186 0.0019 -0.441 3.397 -0.829
H11 -0.1424 0.0571 -0.2938 -2.876 0.396 -0.091
H12 -0.0038 0.0049 0.0180 1.442 -1.619 2.163
H13 0.1347 -0.0104 -0.0362 2.473 -1.785 -2.895
H14 -0.0755 -0.0097 0.0583 -2.569 -4.254 -2.169
H15 0.0069 0.0239 0.0368 -0.554 -4.767 -4.415

C=CO[C@@H](/C=C/C(=O)OC)B(O)O

Energy above the relaxed shape: 0.0943 hartree

atom Fx Fy Fz x y z
C1 -0.0588 -0.0428 0.0743 -2.035 -1.162 4.956
C2 -0.0338 -0.0826 0.0484 -2.845 1.055 4.240
O3 0.0737 0.1199 -0.0910 -1.699 2.532 2.864
C4 0.0126 -0.0262 -0.0259 0.942 2.295 2.316
C5 0.0451 0.0388 0.0395 1.466 0.245 0.259
C6 0.0126 -0.0681 -0.0589 -0.293 -0.734 -1.126
C7 0.1144 0.0062 0.0024 0.383 -2.779 -3.124
O8 -0.0828 0.0313 0.0283 2.658 -3.550 -3.601
O9 -0.0480 0.0494 0.0447 -1.457 -3.561 -4.534
C10 -0.1061 -0.1322 0.0561 -0.894 -5.208 -6.371
B11 0.0312 -0.0552 -0.0108 2.191 4.940 1.490
O12 -0.0378 0.0385 0.0134 4.780 4.844 0.800
O13 -0.0351 0.0350 -0.0018 0.703 6.902 1.341
H14 0.0486 -0.0158 -0.0125 -0.253 -1.869 4.844
H15 0.0185 0.0177 -0.0328 -3.250 -2.204 6.448
H16 -0.0361 0.0153 0.0091 -4.699 1.549 4.598
H17 -0.0003 -0.0063 0.0137 1.982 1.705 3.965
H18 -0.0255 0.0030 0.0021 3.520 -0.217 -0.036
H19 -0.0402 0.0133 0.0085 -2.214 -0.473 -0.992
H20 -0.0125 0.0163 -0.0198 -0.019 -6.937 -5.426
H21 0.0377 0.0069 0.0162 -2.812 -5.724 -7.321
H22 0.0981 0.0558 -0.1017 0.266 -4.555 -7.542
H23 0.0019 -0.0239 -0.0007 5.242 6.633 0.524
H24 0.0227 0.0055 -0.0007 -1.074 6.431 1.655

NCC[C@@H](Cl)[N+](=O)[O-]

Energy above the relaxed shape: 0.0221 hartree

atom Fx Fy Fz x y z
N1 -0.0239 0.0027 0.0152 -0.223 -3.604 -1.310
C2 0.1840 -0.0013 -0.0659 -0.372 -2.505 1.311
C3 -0.0225 -0.0074 0.0096 0.801 0.206 1.077
C4 0.0012 0.0023 0.0001 -0.863 1.827 -0.600
Cl5 0.0000 0.0002 -0.0001 -3.888 2.285 0.689
N6 -0.0007 0.0002 -0.0003 0.448 4.342 -0.952
O7 0.0003 0.0001 0.0001 1.926 4.406 -2.726
O8 0.0003 0.0000 -0.0002 0.069 6.028 0.556
H9 0.0014 0.0031 0.0093 1.540 -4.011 -1.926
H10 -0.0001 -0.0024 -0.0043 -1.201 -5.241 -1.305
H11 -0.1124 -0.0012 0.0418 -2.054 -2.518 1.982
H12 -0.0258 0.0092 -0.0053 1.058 -3.537 2.546
H13 -0.0024 -0.0082 0.0005 2.701 0.241 0.266
H14 0.0007 0.0027 -0.0003 0.884 1.048 2.955
H15 0.0000 -0.0001 0.0000 -1.058 1.030 -2.475